## Enthalpies of homolysis (computed, isolated molecules, 298.15 K, machine-learned potential, ±0.02 eV)

### CSC1=CCCS1(=O)=O

bond: radicals formed | enthalpy of homolysis (eV)
C-S: [CH3] + O=S1(=O)CCC=C1[S] | 3.009
C-S: C[S] + O=S1(=O)[C]=CCC1 | 3.976
C-H: [CH2]SC1=CCCS1(=O)=O + [H] | 4.156
C-H: CSC1=[C]CCS1(=O)=O + [H] | 4.880
C-H: CSC1=C[CH]CS1(=O)=O + [H] | 3.546
C-H: CSC1=CC[CH]S1(=O)=O + [H] | 4.311

### CC(C)(O)CC1CC1

C-C: [CH3] + C[C](O)CC1CC1 | 3.695
C-O: C[C](C)CC1CC1 + [OH] | 4.196
C-C: C[C](C)O + [CH2]C1CC1 | 3.601
C-C: [CH2]C(C)(C)O + [CH]1CC1 | 4.309
C-H: [CH2]C(C)(O)CC1CC1 + [H] | 4.433
O-H: CC(C)([O])CC1CC1 + [H] | 4.634
C-H: CC(C)(O)[CH]C1CC1 + [H] | 4.275
C-H: CC(C)(O)C[C]1CC1 + [H] | 4.577
C-H: CC(C)(O)CC1[CH]C1 + [H] | 4.709